Calculated enthalpies of isomers (isolated molecules, 298.15 K, ±0.3 kcal/mol)

C12H13NO2S

| isomer | enthalpy above the lowest of these (kcal/mol) |
| --- | --- |
| O=[N+]([O-])c1ccc([C@@H]2CCC=C[C@@H]2S)cc1 | 0.5 |
| O=[N+]([O-])c1ccc([C@@H]2CCC=C[C@H]2S)cc1 | 0.0 |

C12H17NO2Si

| isomer | enthalpy above the lowest of these (kcal/mol) |
| --- | --- |
| C[Si](C)(C)[C@@H]1NC(=O)[C@H]1Oc1ccccc1 | 1.0 |
| C[Si](C)(C)[C@@H]1NC(=O)[C@@H]1Oc1ccccc1 | 0.0 |